**Reaction enthalpies from bond strengths (computed, gas phase, 298.15 K, bond dissociation enthalpies in kJ/mol, ±2 kJ/mol)**

O=c1ccn(OC(F)(F)F)cc1 + CCl -> C + O=c1ccn(OC(F)(F)F)cc1Cl: ΔH -8 kJ/mol
  broken: H-C in O=c1ccn(OC(F)(F)F)cc1 486, C-Cl in CCl 350
  formed: H-C in C 438, C-Cl in O=c1ccn(OC(F)(F)F)cc1Cl 406

C=CN1C(=O)CC(=O)NC1=O + S -> C=CS + O=C1CC(=O)NC(=O)N1: ΔH -8 kJ/mol
  broken: C-N in C=CN1C(=O)CC(=O)NC1=O 477, S-H in S 380
  formed: C-S in C=CS 361, N-H in O=C1CC(=O)NC(=O)N1 504

CC(=O)ON1C(=O)CC(=O)NC1=O + C -> CC(C)=O + O=C1CC(=O)N(O)C(=O)N1: ΔH 50 kJ/mol
  broken: C-O in CC(=O)ON1C(=O)CC(=O)NC1=O 337, C-H in C 438
  formed: C-C in CC(C)=O 352, O-H in O=C1CC(=O)N(O)C(=O)N1 373

CC(C)(C)N1C(=O)CC(=O)NC1=O + [H][H] -> C + CC(C)N1C(=O)CC(=O)NC1=O: ΔH -73 kJ/mol
  broken: C-C in CC(C)(C)N1C(=O)CC(=O)NC1=O 338, H-H in [H][H] 435
  formed: C-H in C 438, C-H in CC(C)N1C(=O)CC(=O)NC1=O 408